**Calculated conformers (gas phase, atoms numbered as in the SMILES, hydrogens last, machine-learned potential, ±0.1 kcal/mol)**

CCCC(=O)OO[N+](=O)[O-]:

conformer	shape	ΔE (kcal/mol)
1	C1-C2-C3-C4 67°; C2-C3-C4-O5 39°; C3-C4-O6-O7 -175°; C4-O6-O7-N8 -81°; O6-O7-N8-O9 -180°	0.00
2	C1-C2-C3-C4 68°; C2-C3-C4-O5 22°; C3-C4-O6-O7 -179°; C4-O6-O7-N8 81°; O6-O7-N8-O9 179°	0.14
3	C1-C2-C3-C4 -179°; C2-C3-C4-O5 5°; C3-C4-O6-O7 178°; C4-O6-O7-N8 81°; O6-O7-N8-O9 0°	0.32
4	C1-C2-C3-C4 -179°; C2-C3-C4-O5 84°; C3-C4-O6-O7 178°; C4-O6-O7-N8 -80°; O6-O7-N8-O9 -180°	0.52

17
CCCC(=O)OO[N+](=O)[O-] conformer 1, 0.00 kcal/mol
C -1.000 1.569 0.844
C -1.603 0.900 -0.382
C -0.539 0.283 -1.283
C 0.132 -0.878 -0.606
O -0.356 -1.710 0.088
O 1.490 -0.848 -0.919
O 2.138 -1.986 -0.409
N 2.430 -1.763 1.033
O 2.979 -2.719 1.478
O 2.097 -0.722 1.497
H -0.444 0.852 1.449
H -1.775 2.003 1.472
H -0.316 2.367 0.555
H -2.165 1.628 -0.968
H -2.302 0.121 -0.080
H -0.982 -0.112 -2.199
H 0.215 1.014 -1.572

17
CCCC(=O)OO[N+](=O)[O-] conformer 2, 0.14 kcal/mol
C 0.043 2.462 0.450
C -0.084 1.271 1.388
C -0.763 0.079 0.727
C 0.094 -0.528 -0.347
O 1.272 -0.458 -0.488
O -0.733 -1.272 -1.189
O 0.018 -1.878 -2.210
N 0.651 -3.111 -1.667
O 1.274 -3.649 -2.525
O 0.447 -3.362 -0.524
H 0.526 3.300 0.949
H 0.639 2.209 -0.425
H -0.938 2.796 0.110
H 0.901 0.965 1.740
H -0.668 1.548 2.266
H -1.727 0.350 0.298
H -0.951 -0.720 1.447

17
CCCC(=O)OO[N+](=O)[O-] conformer 3, 0.32 kcal/mol
C -2.188 0.592 -1.834
C -0.858 0.842 -1.140
C -0.378 -0.399 -0.404
C 0.927 -0.167 0.298
O 1.548 0.841 0.405
O 1.333 -1.377 0.865
O 2.580 -1.231 1.494
N 2.368 -0.634 2.841
O 1.248 -0.389 3.152
O 3.415 -0.510 3.390
H -2.105 -0.213 -2.565
H -2.528 1.484 -2.357
H -2.958 0.312 -1.116
H -0.102 1.142 -1.865
H -0.947 1.664 -0.432
H -1.102 -0.715 0.351
H -0.254 -1.244 -1.083

17
CCCC(=O)OO[N+](=O)[O-] conformer 4, 0.52 kcal/mol
C -1.235 -1.598 1.806
C -0.650 -0.455 0.992
C 0.619 -0.889 0.252
C 1.184 0.266 -0.514
O 1.895 1.137 -0.128
O 0.672 0.219 -1.813
O 1.143 1.305 -2.569
N 0.337 2.508 -2.228
O 0.720 3.437 -2.863
O -0.523 2.370 -1.420
H -1.496 -2.440 1.166
H -0.522 -1.951 2.551
H -2.136 -1.280 2.327
H -1.381 -0.097 0.266
H -0.407 0.387 1.640
H 1.380 -1.207 0.962
H 0.400 -1.712 -0.426

CC(=O)NC/C=C\OC(C)=O:

conformer	shape	ΔE (kcal/mol)
1	C1-C2-N4-C5 175°; C2-N4-C5-C6 -80°; N4-C5-C6-C7 -118°; C6-C7-O8-C9 178°; C7-O8-C9-C10 179°	0.00
2	C1-C2-N4-C5 -177°; C2-N4-C5-C6 82°; N4-C5-C6-C7 121°; C6-C7-O8-C9 179°; C7-O8-C9-C10 180°	0.00
3	C1-C2-N4-C5 -175°; C2-N4-C5-C6 82°; N4-C5-C6-C7 122°; C6-C7-O8-C9 -179°; C7-O8-C9-C10 -178°	0.00
4	C1-C2-N4-C5 -174°; C2-N4-C5-C6 84°; N4-C5-C6-C7 -102°; C6-C7-O8-C9 131°; C7-O8-C9-C10 -172°	0.21
5	C1-C2-N4-C5 173°; C2-N4-C5-C6 -89°; N4-C5-C6-C7 -104°; C6-C7-O8-C9 65°; C7-O8-C9-C10 177°; hydrogen bond N4-H···O11 2.21 Å	0.24

CS[C@@]1(S(C)(=O)=O)C[C@H]1/C=C(/C)C#Cc1ccncc1O:

conformer	shape	ΔE (kcal/mol)
1	C1-S2-C3-S4 -79°; S2-C3-S4-C5 -54°; C8-C9-C10-C11 -175°; C19-C20-O21-H38 -173°; hydrogen bond O21-H···O6 2.11 Å	0.00
2	C1-S2-C3-S4 73°; S2-C3-S4-C5 61°; C8-C9-C10-C11 176°; C19-C20-O21-H38 179°	0.02
3	C1-S2-C3-S4 -79°; S2-C3-S4-C5 -59°; C8-C9-C10-C11 -175°; C19-C20-O21-H38 180°	0.19
4	C1-S2-C3-S4 -79°; S2-C3-S4-C5 -68°; C8-C9-C10-C11 -158°; C19-C20-O21-H38 -1°	0.33